## Calculated enthalpies of isomers (isolated molecules, 298.15 K)

### C11H17N3OS (±0.3 kcal/mol)

isomer: relative enthalpy (kcal/mol)
- CC[C@]12CCS[C@@H](NCc3c[nH]cn3)[C@H]1O2: 0.0
- CC[C@]12CCS[C@H](NCc3c[nH]cn3)[C@H]1O2: 0.9
- CC[C@]12CCS[C@@H](NCc3c[nH]cn3)[C@@H]1O2: 31.4

### C15H25N3O3S2 (±0.3 kcal/mol)

- O=S(=O)(Nc1cn[nH]c1)[C@H]1CCSC[C@@H]1COC1CCCCC1: 0.0
- O=S(=O)(Nc1cn[nH]c1)[C@H]1CCSC[C@H]1COC1CCCCC1: 2.1

### C9H13N5S (±0.7 kcal/mol)

- CCCN(C)c1c(N)ncc2nsnc12: 0.0
- CS[C@]1(/C=N/c2ncncn2)CCCN1: 7.9

### C10H10N2 (±0.5 kcal/mol)

- CNc1cccc2ncccc12: 0.0
- NNc1cccc2ccccc12: 14.9
- N#C/C=C/c1cccc(CN)c1: 16.2
- C#CC/C=N/Cc1ccncc1: 59.0